Reaction thermochemistry, calculated (gas phase, 298.15 K, machine-learned potential, ±0.03 eV)

reaction: type | reaction enthalpy (eV)
C1CC2CCCC23CSCOC3C1 + ClCl ⇌ ClC12CCCC3OCSCC31CCC2 + Cl: chlorination of a saturated carbon | -1.433
C1CC2CCCC23CSCOC3C1 + OO ⇌ O=S1COC2CCCC3CCCC32C1 + O: oxidation of the sulfur atom with hydrogen peroxide | -2.151
C1CC2CCCC23CSCOC3C1 + ClCl ⇌ ClC1CC2CCCC23CSCOC3C1 + Cl: chlorination of a saturated carbon | -1.392
CC(=O)Nc1cccnc1C(C)(C)C + ClCl ⇌ CC(=O)Nc1c(Cl)ccnc1C(C)(C)C + Cl: chlorination of the aromatic ring | -1.193
CC(=O)Nc1cccnc1C(C)(C)C + ClCl ⇌ CC(=O)Nc1cccnc1C(C)(C)CCl + Cl: chlorination of a saturated carbon | -1.302
CC(=O)Nc1cccnc1C(C)(C)C + C ⇌ CC(=O)Nc1cccnc1C + CC(C)C: exchange of groups with methane | -0.048
CC(=O)Nc1cccnc1C(C)(C)C + O[N+](=O)[O-] ⇌ CC(=O)Nc1ccc([N+](=O)[O-])nc1C(C)(C)C + O: nitration of the aromatic ring with nitric acid | -1.328
NCc1coc(Cc2ccccc2)n1 + C ⇌ CN + Cc1coc(Cc2ccccc2)n1: exchange of groups with methane | 0.179
NCc1coc(Cc2ccccc2)n1 + C ⇌ Cc1ccccc1 + Cc1nc(CN)co1: exchange of groups with methane | 0.070
NCc1coc(Cc2ccccc2)n1 + ClCl ⇌ NCc1coc(Cc2cccc(Cl)c2)n1 + Cl: chlorination of the aromatic ring | -1.273
NCc1coc(Cc2ccccc2)n1 + ClCl ⇌ NCc1coc(C(Cl)c2ccccc2)n1 + Cl: chlorination of a saturated carbon | -1.105
COC(=O)c1cccc(C2CC2)c1[N+](=O)[O-] + O ⇌ CO + O=C(O)c1cccc(C2CC2)c1[N+](=O)[O-]: hydrolysis of the C(=O)-O bond | 0.258
COC(=O)c1cccc(C2CC2)c1[N+](=O)[O-] + [H][H] ⇌ CCCc1cccc(C(=O)OC)c1[N+](=O)[O-]: opening of the three-membered ring with hydrogen | -1.573
COC(=O)c1cccc(C2CC2)c1[N+](=O)[O-] + [H][H] ⇌ COC(=O)c1cccc(C(C)C)c1[N+](=O)[O-]: opening of the three-membered ring with hydrogen | -1.586
COC(=O)c1cccc(C2CC2)c1[N+](=O)[O-] + ClCl ⇌ COC(=O)c1cc(Cl)cc(C2CC2)c1[N+](=O)[O-] + Cl: chlorination of the aromatic ring | -1.222
Oc1nc(Cl)cs1 + ClCl ⇌ Oc1nc(Cl)c(Cl)s1 + Cl: chlorination of the aromatic ring | -1.025
Oc1nc(Cl)cs1 + O[N+](=O)[O-] ⇌ O=[N+]([O-])c1sc(O)nc1Cl + O: nitration of the aromatic ring with nitric acid | -0.944
O=[N+]([O-])c1ccc([N+](=O)[O-])s1 + O[N+](=O)[O-] ⇌ O=[N+]([O-])c1cc([N+](=O)[O-])c([N+](=O)[O-])s1 + O: nitration of the aromatic ring with nitric acid | -0.647
O=[N+]([O-])c1ccc([N+](=O)[O-])s1 + 3 [H][H] ⇌ Nc1ccc([N+](=O)[O-])s1 + 2 O: reduction of the nitro group with hydrogen | -4.963
O=[N+]([O-])c1ccc([N+](=O)[O-])s1 + ClCl ⇌ O=[N+]([O-])c1cc(Cl)c([N+](=O)[O-])s1 + Cl: chlorination of the aromatic ring | -0.972
C1COC2CCNC2C1 + ClCl ⇌ ClC12CCNC1CCCO2 + Cl: chlorination of a saturated carbon | -1.567
C1COC2CCNC2C1 + ClCl ⇌ ClC1CCOC2CCNC12 + Cl: chlorination of a saturated carbon | -1.393
CN(C)CCCCCO + C ⇌ CCCCCN(C)C + CO: exchange of groups with methane | 0.290
CN(C)CCCCCO + ClCl ⇌ CN(C)CCCC(Cl)CO + Cl: chlorination of a saturated carbon | -1.412
CN(C)CCCCCO ⇌ C=CCCCN(C)C + O: loss of water | 0.384
CN(C)CCCCCO + C ⇌ CCCCO + CCN(C)C: exchange of groups with methane | 0.171